# Geometry, calculated (gas phase, Å, at the energy minimum)

## O=C(CCc1ccccc1)NCC1CC1, C13H17NO

Rotational constants (GHz): 0.703, 0.541, 0.365

32
O=C(CCc1ccccc1)NCC1CC1 C13H17NO
H 0.16 -0.16 3.54
H 0.55 -2.55 -1.26
N 1.58 -0.63 -0.01
H 3.07 0.73 0.45
C 1.48 1.56 3.02
C -2.18 -1.17 -0.88
C -1.86 1.56 -0.51
H 2.48 -0.37 2.64
H -3.34 1.37 1.04
C -1.12 0.89 -1.49
C 0.84 -1.80 -2.00
C -0.41 -1.21 -2.67
H -3.63 -1.06 0.70
H -0.41 1.44 -2.09
H -1.73 2.62 -0.38
C -2.76 0.86 0.28
C -2.92 -0.51 0.10
H 1.37 2.51 2.51
H -0.98 -2.02 -3.14
H 1.47 1.43 0.36
O 2.24 0.14 -2.03
C -1.27 -0.48 -1.68
H -2.32 -2.24 -1.02
H 1.88 1.61 4.01
C 1.63 -0.68 -1.36
H -0.09 -0.53 -3.46
C 0.45 0.50 2.73
H 1.47 -2.28 -2.75
H 0.87 -1.18 0.45
C 2.03 0.55 0.70
C 1.84 0.37 2.18
H -0.34 0.74 2.04

## O[C@H]1CC[C@]23CCC[C@H]2NCCC[C@H]3C[C@H]1COc1cnno1, C17H27N3O3

Rotational constants (GHz): 0.447, 0.157, 0.133

50
O[C@H]1CC[C@]23CCC[C@H]2NCCC[C@H]3C[C@H]1COc1cnno1 C17H27N3O3
H -3.19 -2.31 0.12
C -1.07 -1.86 0.17
N 2.61 1.57 0.04
C -0.00 0.46 0.38
H 0.70 -1.92 -2.81
C 1.89 2.60 -2.17
C -2.28 -2.67 0.60
H 1.32 -1.49 -1.23
N -0.18 -4.56 3.62
C -1.31 -0.36 0.35
H 2.52 2.41 -3.04
H -1.04 0.04 -2.36
H -0.32 -3.32 -1.18
C 0.36 1.03 -1.02
H 2.32 3.46 -1.64
H 3.58 1.71 -0.19
O -0.85 -4.03 2.39
C -0.09 1.50 1.51
H -0.31 3.05 -0.55
C 1.87 1.39 -1.20
C 0.43 -1.44 -1.86
C -1.70 -3.12 4.20
H -0.23 -2.14 0.82
C -0.36 2.34 -1.38
H -1.64 -2.51 -2.92
C 2.16 2.63 0.93
H -1.99 -0.00 -0.42
C -1.74 -3.18 2.84
C 1.23 2.08 2.00
H -0.77 2.30 1.23
H -2.15 -3.73 0.37
O -1.86 -2.24 -2.03
H 1.02 2.86 2.73
H 0.16 2.41 -3.48
H 1.79 1.29 2.53
H -2.27 -2.54 4.89
H -0.55 1.00 2.36
C 0.03 0.02 -2.13
H 0.53 0.35 -3.04
H 2.35 0.53 -1.68
H 1.67 3.46 0.40
H -1.42 2.19 -1.61
H 0.81 -0.22 0.65
C -0.67 -2.28 -1.24
H -1.83 -0.23 1.30
H 3.03 3.06 1.42
O -2.54 -2.53 2.01
C 0.43 2.91 -2.55
N -0.72 -3.99 4.58
H 0.26 3.98 -2.70